## Electron affinities of radicals (computed, isolated molecules, 298.15 K, from a machine-learned potential, ±0.02 eV)

| radical | anion | electron affinity (eV) |
| --- | --- | --- |
| [C]#CCNC(=O)OCC(C)(C)C | [C-]#CCNC(=O)OCC(C)(C)C | 3.345 |
| C#CC[N]C(=O)OCC(C)(C)C | C#CC[N-]C(=O)OCC(C)(C)C | 2.992 |